Calculated positions (Å), molecules relaxed and distorted. Atoms in the order of the SMILES, hydrogens last

**CC#C[C@@H]1CN1c1cccs1**

Relaxed:
C1: at (-0.534, 2.675, 1.909)
C2: at (-0.024, 1.314, 1.792)
C3: at (0.392, 0.187, 1.682)
C4: at (0.833, -1.173, 1.525)
C5: at (1.890, -1.491, 0.525)
N6: at (0.520, -1.907, 0.272)
C7: at (-0.174, -1.228, -0.741)
C8: at (0.294, -0.726, -1.922)
C9: at (-0.749, -0.190, -2.731)
C10: at (-1.976, -0.295, -2.148)
S11: at (-1.885, -1.057, -0.611)
H12: at (-1.194, 2.901, 1.072)
H13: at (-1.101, 2.795, 2.830)
H14: at (0.278, 3.399, 1.908)
H15: at (0.754, -1.799, 2.402)
H16: at (2.268, -0.653, -0.046)
H17: at (2.586, -2.294, 0.721)
H18: at (1.335, -0.749, -2.205)
H19: at (-0.588, 0.256, -3.701)
H20: at (-2.927, 0.035, -2.530)

35.5 kcal/mol higher:
C1: at (-0.534, 2.675, 1.909)
C2: at (-0.024, 1.314, 1.792)
C3: at (0.392, 0.187, 1.682)
C4: at (0.833, -1.173, 1.525)
C5: at (1.890, -1.491, 0.525)
N6: at (0.520, -1.907, 0.272)
C7: at (-0.174, -1.228, -0.741)
C8: at (0.086, -0.722, -1.865)
C9: at (-0.749, -0.190, -2.731)
C10: at (-1.976, -0.295, -2.148)
S11: at (-1.885, -1.057, -0.611)
H12: at (-1.194, 2.901, 1.072)
H13: at (-1.101, 2.795, 2.830)
H14: at (0.278, 3.399, 1.908)
H15: at (0.754, -1.799, 2.402)
H16: at (2.268, -0.653, -0.046)
H17: at (2.586, -2.294, 0.721)
H18: at (1.335, -0.749, -2.205)
H19: at (-0.588, 0.256, -3.701)
H20: at (-2.927, 0.035, -2.530)

**N#CC[C@H]1[C@H]2CCC[C@@H]12**

Relaxed:
N1: at (0.937, 2.206, -2.561)
C2: at (0.160, 1.469, -2.125)
C3: at (-0.804, 0.519, -1.561)
C4: at (-0.145, -0.768, -1.104)
C5: at (0.986, -0.862, -0.113)
C6: at (1.317, 0.312, 0.783)
C7: at (-0.008, 0.726, 1.450)
C8: at (-0.939, -0.502, 1.356)
C9: at (-0.384, -1.380, 0.252)
H10: at (-1.335, 1.016, -0.753)
H11: at (-1.545, 0.297, -2.328)
H12: at (-0.059, -1.492, -1.903)
H13: at (1.782, -1.545, -0.367)
H14: at (2.029, -0.029, 1.535)
H15: at (1.781, 1.139, 0.247)
H16: at (-0.437, 1.585, 0.936)
H17: at (0.142, 1.034, 2.483)
H18: at (-0.911, -1.068, 2.288)
H19: at (-1.980, -0.216, 1.191)
H20: at (-0.591, -2.440, 0.291)

165.3 kcal/mol higher:
N1: at (0.998, 2.132, -2.742)
C2: at (0.141, 1.531, -1.957)
C3: at (-0.886, 0.514, -1.578)
C4: at (-0.249, -0.766, -1.132)
C5: at (0.991, -0.799, -0.037)
C6: at (1.244, 0.236, 0.933)
C7: at (-0.007, 0.656, 1.471)
C8: at (-0.796, -0.626, 1.199)
C9: at (-0.372, -1.350, 0.261)
H10: at (-1.249, 1.017, -0.774)
H11: at (-1.641, 0.206, -2.301)
H12: at (-0.025, -1.489, -1.887)
H13: at (1.872, -1.541, -0.378)
H14: at (2.087, 0.147, 1.679)
H15: at (1.982, 1.182, 0.178)
H16: at (-0.376, 1.692, 0.975)
H17: at (0.018, 0.906, 2.423)
H18: at (-1.077, -1.114, 2.261)
H19: at (-2.133, -0.313, 1.043)
H20: at (-0.741, -2.635, 0.311)